Conformers of CS[C@@H]1CCCC[C@@H]1C(=O)OCc1cccc2ccccc12 (computed, gas phase, atoms numbered as in the SMILES, hydrogens last, ±0.1 kcal/mol):

conformer,shape,energy above the lowest (kcal/mol)
1,C1-S2-C3-C4 -74°; C7-C8-C9-O10 1°; C8-C9-O11-C12 179°; C9-O11-C12-C13 -176°; O11-C12-C13-C14 -110°; S2 on C3 axial; C9 on C8 equatorial,0.00
2,C1-S2-C3-C4 -90°; C7-C8-C9-O10 178°; C8-C9-O11-C12 -174°; C9-O11-C12-C13 174°; O11-C12-C13-C14 115°; S2 on C3 axial; C9 on C8 equatorial,1.08
3,C1-S2-C3-C4 -174°; C7-C8-C9-O10 -56°; C8-C9-O11-C12 -180°; C9-O11-C12-C13 84°; O11-C12-C13-C14 -112°; S2 on C3 equatorial; C9 on C8 axial,1.54
4,C1-S2-C3-C4 -175°; C7-C8-C9-O10 117°; C8-C9-O11-C12 -171°; C9-O11-C12-C13 80°; O11-C12-C13-C14 -108°; S2 on C3 equatorial; C9 on C8 axial,1.57
5,C1-S2-C3-C4 -95°; C7-C8-C9-O10 -177°; C8-C9-O11-C12 175°; C9-O11-C12-C13 -82°; O11-C12-C13-C14 116°; S2 on C3 axial; C9 on C8 equatorial,1.99